Bond lengths and angles (computed, gas phase, atoms numbered as in the SMILES, hydrogens last)

CS(=O)(=O)[C@H]1CS[C@@H](F)C1:

{"bond": "C1-S2", "length_angstrom": 1.767}
{"bond": "S2=O3", "length_angstrom": 1.435}
{"bond": "S2=O4", "length_angstrom": 1.434}
{"bond": "S2-C5", "length_angstrom": 1.788}
{"bond": "C5-C6", "length_angstrom": 1.537}
{"bond": "C6-S7", "length_angstrom": 1.814}
{"bond": "S7-C8", "length_angstrom": 1.787}
{"bond": "C8-F9", "length_angstrom": 1.396}
{"bond": "C8-C10", "length_angstrom": 1.516}
{"bond": "C10-C5", "length_angstrom": 1.540}
{"bond": "C1-H11", "length_angstrom": 1.085}
{"bond": "C1-H12", "length_angstrom": 1.088}
{"bond": "C1-H13", "length_angstrom": 1.085}
{"bond": "C5-H14", "length_angstrom": 1.090}
{"bond": "C6-H15", "length_angstrom": 1.085}
{"bond": "C6-H16", "length_angstrom": 1.087}
{"bond": "C8-H17", "length_angstrom": 1.087}
{"bond": "C10-H18", "length_angstrom": 1.089}
{"bond": "C10-H19", "length_angstrom": 1.087}

{"angle": "C1-S2-O3", "value_degrees": 108.0}
{"angle": "C1-S2-O4", "value_degrees": 107.7}
{"angle": "C1-S2-C5", "value_degrees": 106.2}
{"angle": "O3-S2-O4", "value_degrees": 120.3}
{"angle": "O3-S2-C5", "value_degrees": 106.7}
{"angle": "O4-S2-C5", "value_degrees": 107.1}
{"angle": "S2-C5-C6", "value_degrees": 112.0}
{"angle": "S2-C5-C10", "value_degrees": 113.7}
{"angle": "C6-C5-C10", "value_degrees": 110.4}
{"angle": "C5-C6-S7", "value_degrees": 106.4}
{"angle": "C6-S7-C8", "value_degrees": 90.7}
{"angle": "S7-C8-F9", "value_degrees": 110.8}
{"angle": "S7-C8-C10", "value_degrees": 106.5}
{"angle": "F9-C8-C10", "value_degrees": 108.8}

CS(=O)(=O)[C@H]1CS[C@H]2[C@H](CC[C@H]2OC(F)(F)F)C1:

{"bond": "C1-S2", "length_angstrom": 1.768}
{"bond": "S2=O3", "length_angstrom": 1.436}
{"bond": "S2=O4", "length_angstrom": 1.435}
{"bond": "S2-C5", "length_angstrom": 1.794}
{"bond": "C5-C6", "length_angstrom": 1.521}
{"bond": "C6-S7", "length_angstrom": 1.806}
{"bond": "S7-C8", "length_angstrom": 1.814}
{"bond": "C8-C9", "length_angstrom": 1.531}
{"bond": "C9-C10", "length_angstrom": 1.540}
{"bond": "C10-C11", "length_angstrom": 1.542}
{"bond": "C11-C12", "length_angstrom": 1.528}
{"bond": "C12-O13", "length_angstrom": 1.436}
{"bond": "O13-C14", "length_angstrom": 1.338}
{"bond": "C14-F15", "length_angstrom": 1.339}
{"bond": "C14-F16", "length_angstrom": 1.340}
{"bond": "C14-F17", "length_angstrom": 1.319}
{"bond": "C9-C18", "length_angstrom": 1.524}
{"bond": "C18-C5", "length_angstrom": 1.528}
{"bond": "C12-C8", "length_angstrom": 1.528}
{"bond": "C1-H19", "length_angstrom": 1.086}
{"bond": "C1-H20", "length_angstrom": 1.088}
{"bond": "C1-H21", "length_angstrom": 1.086}
{"bond": "C5-H22", "length_angstrom": 1.092}
{"bond": "C6-H23", "length_angstrom": 1.090}
{"bond": "C6-H24", "length_angstrom": 1.089}
{"bond": "C8-H25", "length_angstrom": 1.089}
{"bond": "C9-H26", "length_angstrom": 1.095}
{"bond": "C10-H27", "length_angstrom": 1.088}
{"bond": "C10-H28", "length_angstrom": 1.089}
{"bond": "C11-H29", "length_angstrom": 1.087}
{"bond": "C11-H30", "length_angstrom": 1.088}
{"bond": "C12-H31", "length_angstrom": 1.091}
{"bond": "C18-H32", "length_angstrom": 1.090}
{"bond": "C18-H33", "length_angstrom": 1.093}

{"angle": "C1-S2-O3", "value_degrees": 108.1}
{"angle": "C1-S2-O4", "value_degrees": 107.4}
{"angle": "C1-S2-C5", "value_degrees": 104.4}
{"angle": "O3-S2-O4", "value_degrees": 120.0}
{"angle": "O3-S2-C5", "value_degrees": 108.2}
{"angle": "O4-S2-C5", "value_degrees": 107.7}
{"angle": "S2-C5-C6", "value_degrees": 111.2}
{"angle": "S2-C5-C18", "value_degrees": 107.0}
{"angle": "C6-C5-C18", "value_degrees": 111.7}
{"angle": "C5-C6-S7", "value_degrees": 111.3}
{"angle": "C6-S7-C8", "value_degrees": 97.5}
{"angle": "S7-C8-C9", "value_degrees": 112.9}
{"angle": "S7-C8-C12", "value_degrees": 108.9}
{"angle": "C9-C8-C12", "value_degrees": 100.6}

CS(=O)(=O)[C@H]1CSC[C@H](/C=N/O)C1:

{"bond": "C1-S2", "length_angstrom": 1.770}
{"bond": "S2=O3", "length_angstrom": 1.435}
{"bond": "S2=O4", "length_angstrom": 1.434}
{"bond": "S2-C5", "length_angstrom": 1.791}
{"bond": "C5-C6", "length_angstrom": 1.522}
{"bond": "C6-S7", "length_angstrom": 1.805}
{"bond": "S7-C8", "length_angstrom": 1.804}
{"bond": "C8-C9", "length_angstrom": 1.530}
{"bond": "C9-C10", "length_angstrom": 1.499}
{"bond": "C10=N11", "length_angstrom": 1.271}
{"bond": "N11-O12", "length_angstrom": 1.398}
{"bond": "C9-C13", "length_angstrom": 1.531}
{"bond": "C13-C5", "length_angstrom": 1.526}
{"bond": "C1-H14", "length_angstrom": 1.086}
{"bond": "C1-H15", "length_angstrom": 1.088}
{"bond": "C1-H16", "length_angstrom": 1.086}
{"bond": "C5-H17", "length_angstrom": 1.093}
{"bond": "C6-H18", "length_angstrom": 1.093}
{"bond": "C6-H19", "length_angstrom": 1.088}
{"bond": "C8-H20", "length_angstrom": 1.090}
{"bond": "C8-H21", "length_angstrom": 1.091}
{"bond": "C9-H22", "length_angstrom": 1.096}
{"bond": "C10-H23", "length_angstrom": 1.089}
{"bond": "O12-H24", "length_angstrom": 0.960}
{"bond": "C13-H25", "length_angstrom": 1.094}
{"bond": "C13-H26", "length_angstrom": 1.088}

{"angle": "C1-S2-O3", "value_degrees": 107.3}
{"angle": "C1-S2-O4", "value_degrees": 107.5}
{"angle": "C1-S2-C5", "value_degrees": 105.9}
{"angle": "O3-S2-O4", "value_degrees": 120.2}
{"angle": "O3-S2-C5", "value_degrees": 107.3}
{"angle": "O4-S2-C5", "value_degrees": 107.8}
{"angle": "S2-C5-C6", "value_degrees": 111.2}
{"angle": "S2-C5-C13", "value_degrees": 111.5}
{"angle": "C6-C5-C13", "value_degrees": 113.4}
{"angle": "C5-C6-S7", "value_degrees": 111.0}
{"angle": "C6-S7-C8", "value_degrees": 97.2}
{"angle": "S7-C8-C9", "value_degrees": 112.8}
{"angle": "C8-C9-C10", "value_degrees": 110.5}
{"angle": "C8-C9-C13", "value_degrees": 111.7}

CS(=O)(=O)[C@H]1CSC[C@@H](/C=N/O)C1:

{"bond": "C1-S2", "length_angstrom": 1.768}
{"bond": "S2=O3", "length_angstrom": 1.435}
{"bond": "S2=O4", "length_angstrom": 1.435}
{"bond": "S2-C5", "length_angstrom": 1.795}
{"bond": "C5-C6", "length_angstrom": 1.522}
{"bond": "C6-S7", "length_angstrom": 1.805}
{"bond": "S7-C8", "length_angstrom": 1.804}
{"bond": "C8-C9", "length_angstrom": 1.522}
{"bond": "C9-C10", "length_angstrom": 1.498}
{"bond": "C10=N11", "length_angstrom": 1.272}
{"bond": "N11-O12", "length_angstrom": 1.401}
{"bond": "C9-C13", "length_angstrom": 1.534}
{"bond": "C13-C5", "length_angstrom": 1.529}
{"bond": "C1-H14", "length_angstrom": 1.088}
{"bond": "C1-H15", "length_angstrom": 1.086}
{"bond": "C1-H16", "length_angstrom": 1.086}
{"bond": "C5-H17", "length_angstrom": 1.093}
{"bond": "C6-H18", "length_angstrom": 1.090}
{"bond": "C6-H19", "length_angstrom": 1.089}
{"bond": "C8-H20", "length_angstrom": 1.090}
{"bond": "C8-H21", "length_angstrom": 1.088}
{"bond": "C9-H22", "length_angstrom": 1.095}
{"bond": "C10-H23", "length_angstrom": 1.089}
{"bond": "O12-H24", "length_angstrom": 0.960}
{"bond": "C13-H25", "length_angstrom": 1.093}
{"bond": "C13-H26", "length_angstrom": 1.090}

{"angle": "C1-S2-O3", "value_degrees": 108.1}
{"angle": "C1-S2-O4", "value_degrees": 107.4}
{"angle": "C1-S2-C5", "value_degrees": 104.6}
{"angle": "O3-S2-O4", "value_degrees": 120.0}
{"angle": "O3-S2-C5", "value_degrees": 108.2}
{"angle": "O4-S2-C5", "value_degrees": 107.6}
{"angle": "S2-C5-C6", "value_degrees": 111.3}
{"angle": "S2-C5-C13", "value_degrees": 106.9}
{"angle": "C6-C5-C13", "value_degrees": 112.3}
{"angle": "C5-C6-S7", "value_degrees": 111.1}
{"angle": "C6-S7-C8", "value_degrees": 97.7}
{"angle": "S7-C8-C9", "value_degrees": 111.8}
{"angle": "C8-C9-C10", "value_degrees": 112.4}
{"angle": "C8-C9-C13", "value_degrees": 111.8}

CS(=O)(=O)[C@H]1CSC[C@@H](/C=N\O)C1:

{"bond": "C1-S2", "length_angstrom": 1.767}
{"bond": "S2=O3", "length_angstrom": 1.435}
{"bond": "S2=O4", "length_angstrom": 1.436}
{"bond": "S2-C5", "length_angstrom": 1.794}
{"bond": "C5-C6", "length_angstrom": 1.526}
{"bond": "C6-S7", "length_angstrom": 1.803}
{"bond": "S7-C8", "length_angstrom": 1.802}
{"bond": "C8-C9", "length_angstrom": 1.524}
{"bond": "C9-C10", "length_angstrom": 1.500}
{"bond": "C10=N11", "length_angstrom": 1.276}
{"bond": "N11-O12", "length_angstrom": 1.406}
{"bond": "C9-C13", "length_angstrom": 1.536}
{"bond": "C13-C5", "length_angstrom": 1.525}
{"bond": "C1-H14", "length_angstrom": 1.088}
{"bond": "C1-H15", "length_angstrom": 1.086}
{"bond": "C1-H16", "length_angstrom": 1.085}
{"bond": "C5-H17", "length_angstrom": 1.093}
{"bond": "C6-H18", "length_angstrom": 1.091}
{"bond": "C6-H19", "length_angstrom": 1.088}
{"bond": "C8-H20", "length_angstrom": 1.090}
{"bond": "C8-H21", "length_angstrom": 1.093}
{"bond": "C9-H22", "length_angstrom": 1.092}
{"bond": "C10-H23", "length_angstrom": 1.084}
{"bond": "O12-H24", "length_angstrom": 0.960}
{"bond": "C13-H25", "length_angstrom": 1.093}
{"bond": "C13-H26", "length_angstrom": 1.089}

{"angle": "C1-S2-O3", "value_degrees": 107.5}
{"angle": "C1-S2-O4", "value_degrees": 108.1}
{"angle": "C1-S2-C5", "value_degrees": 104.8}
{"angle": "O3-S2-O4", "value_degrees": 119.9}
{"angle": "O3-S2-C5", "value_degrees": 107.4}
{"angle": "O4-S2-C5", "value_degrees": 108.2}
{"angle": "S2-C5-C6", "value_degrees": 106.9}
{"angle": "S2-C5-C13", "value_degrees": 111.1}
{"angle": "C6-C5-C13", "value_degrees": 112.6}
{"angle": "C5-C6-S7", "value_degrees": 111.2}
{"angle": "C6-S7-C8", "value_degrees": 97.7}
{"angle": "S7-C8-C9", "value_degrees": 112.3}
{"angle": "C8-C9-C10", "value_degrees": 110.2}
{"angle": "C8-C9-C13", "value_degrees": 111.6}